# Computed conformers of Oc1cccc(/C=C\CS)c1 (isolated molecules, atoms numbered as in the SMILES, hydrogens last, machine-learned potential, ±0.004 eV)

conformer: shape | energy above the lowest (eV)
1: H12-O1-C2-C3 180°; C5-C6-C7-C8 140°; C7-C8-C9-S10 102°; C8-C9-S10-H20 50° | 0.000
2: H12-O1-C2-C3 0°; C5-C6-C7-C8 -39°; C7-C8-C9-S10 111°; C8-C9-S10-H20 -50° | 0.002
3: H12-O1-C2-C3 0°; C5-C6-C7-C8 143°; C7-C8-C9-S10 111°; C8-C9-S10-H20 -51° | 0.006
4: H12-O1-C2-C3 1°; C5-C6-C7-C8 42°; C7-C8-C9-S10 -104°; C8-C9-S10-H20 -54° | 0.021
5: H12-O1-C2-C3 179°; C5-C6-C7-C8 -42°; C7-C8-C9-S10 103°; C8-C9-S10-H20 54° | 0.022